# Calculated effects of one substituent (isolated molecules, 298.15 K, ±0.5 kcal/mol)

## Bond dissociation enthalpy

substituent: molecule | product | bond dissociation enthalpy (kcal/mol)
fluoromethyl: CS(=O)CC(=O)OCCF | CS(=O)[CH]C(=O)OCCF + [H] | 95.5
vinyl: C=CCOC(=O)CS(C)=O | C=CCOC(=O)[CH]S(C)=O + [H] | 95.1
trifluoromethyl: CS(=O)CC(=O)OCC(F)(F)F | CS(=O)[CH]C(=O)OCC(F)(F)F + [H] | 95.1
dimethylphosphino: CP(C)COC(=O)CS(C)=O | CP(C)COC(=O)[CH]S(C)=O + [H] | 97.0
acetoxy: CC(=O)OCOC(=O)CS(C)=O | CC(=O)OCOC(=O)[CH]S(C)=O + [H] | 96.9
H: COC(=O)CS(C)=O | COC(=O)[CH]S(C)=O + [H] | 95.0
bromo: CS(=O)CC(=O)OCBr | CS(=O)[CH]C(=O)OCBr + [H] | 94.8

substituent: molecule | product | bond dissociation enthalpy (kcal/mol)
isopropyl: CC(C)CNS(=O)(=O)CC#N | CC(C)[CH]NS(=O)(=O)CC#N + [H] | 95.2
nitro: N#CCS(=O)(=O)NC[N+](=O)[O-] | N#CCS(=O)(=O)N[CH][N+](=O)[O-] + [H] | 92.7
mercapto: N#CCS(=O)(=O)NCS | N#CCS(=O)(=O)N[CH]S + [H] | 94.1
fluoro: N#CCS(=O)(=O)NCF | N#CCS(=O)(=O)N[CH]F + [H] | 101.7
hydroxy: N#CCS(=O)(=O)NCO | N#CCS(=O)(=O)N[CH]O + [H] | 97.6
methylsulfonyl: CS(=O)(=O)CNS(=O)(=O)CC#N | CS(=O)(=O)[CH]NS(=O)(=O)CC#N + [H] | 97.6
methoxy: COCNS(=O)(=O)CC#N | CO[CH]NS(=O)(=O)CC#N + [H] | 96.5
hydroxymethyl: N#CCS(=O)(=O)NCCO | N#CCS(=O)(=O)N[CH]CO + [H] | 96.6
amino: N#CCS(=O)(=O)NCN | N#CCS(=O)(=O)N[CH]N + [H] | 92.5
methyl: CCNS(=O)(=O)CC#N | C[CH]NS(=O)(=O)CC#N + [H] | 94.4
vinyl: C=CCNS(=O)(=O)CC#N | C=C[CH]NS(=O)(=O)CC#N + [H] | 82.8
carboxy: N#CCS(=O)(=O)NCC(=O)O | N#CCS(=O)(=O)N[CH]C(=O)O + [H] | 87.3

## Proton affinity

substituent: molecule | product | proton affinity (kcal/mol)
allyl: C=CCCOCCCl | C=CCC[OH+]CCCl | 201.2
trimethylsilyl: C[Si](C)(C)COCCCl | C[Si](C)(C)C[OH+]CCCl | 201.7
cyano: N#CCOCCCl | N#CC[OH+]CCCl | 179.0
hydroxymethyl: OCCOCCCl | OCC[OH+]CCCl | 200.1
H: COCCCl | C[OH+]CCCl | 192.4
dimethylphosphino: CP(C)COCCCl | CP(C)C[OH+]CCCl | 198.2